Computed bonds broken and formed (isolated molecules, 298.15 K, bond dissociation enthalpies in kcal/mol, ±0.5 kcal/mol)

CCN(C)C=CC(=O)O + ClCl → CCl + CN(C=CC(=O)O)CCl: ΔH -22.0 kcal/mol
  broken: C-C in CCN(C)C=CC(=O)O 81.1, Cl-Cl in ClCl 57.8
  formed: C-Cl in CCl 83.6, C-Cl in CN(C=CC(=O)O)CCl 77.3